## Reaction enthalpies from bond strengths, computed (isolated molecules, 298.15 K, bond dissociation enthalpies in kJ/mol, machine-learned potential, ±2 kJ/mol)

N#CC1CC=CC(=O)C1 + C -> CC#N + O=C1C=CCCC1; broken C-C in N#CC1CC=CC(=O)C1 492, C-H in C 438; formed C-C in CC#N 512, C-H in O=C1C=CCCC1 413; ΔH 930 - 925 = 5 kJ/mol